**Enthalpies of isomers (computed, gas phase, 298.15 K, ±0.012 eV)**

C6H11NO4S

isomer,relative enthalpy (eV)
CS(=O)(=O)[C@H]1NC[C@H](O)[C@@H]1C=O,0.000
CS(=O)(=O)[C@H]1NC[C@@H](O)[C@@H]1C=O,0.075
CS(=O)(=O)[C@H]1NC[C@H](O)[C@H]1C=O,0.183
CS(=O)(=O)[C@H]1NC[C@@H](O)[C@H]1C=O,0.188

C19H29NOS

isomer,relative enthalpy (eV)
O=C([C@H]1CCC[C@H](/C=C/C2CC2)N1)[C@@H]1CC[C@H]2CCSC[C@H]21,0.000
O=C([C@H]1CCC[C@H](/C=C/C2CC2)N1)[C@H]1CC[C@H]2CCSC[C@H]21,0.057
O=C([C@H]1CCC[C@H](/C=C/C2CC2)N1)[C@@H]1CC[C@@H]2CCSC[C@@H]21,0.066